Calculated positions (Å), a relaxed molecule. Atoms in the order of the SMILES, hydrogens last

atom,x (Å),y (Å),z (Å)
C1,1.071,1.325,2.144
C2,0.235,2.140,1.454
O3,-0.295,1.492,0.383
C4,0.221,0.233,0.401
C5,-0.211,-0.653,-0.646
C6,-1.061,-0.501,-1.697
C7,-1.035,-1.775,-2.316
N8,-0.246,-2.615,-1.699
O9,0.287,-1.901,-0.626
C10,1.064,0.074,1.457
H11,1.620,1.583,3.031
H12,-0.078,3.159,1.583
H13,-1.612,0.378,-1.976
H14,-1.565,-2.114,-3.191
H15,1.604,-0.823,1.701

Bonds of each atom but hydrogen, with their lengths:
C1: C2 1.356, C10 1.427, H11 1.075
C2: C1 1.356, O3 1.359, H12 1.074
O3: C2 1.359, C4 1.361
C4: O3 1.361, C5 1.438, C10 1.361
C5: C4 1.438, C6 1.360, O9 1.344
C6: C5 1.360, C7 1.417, H13 1.074
C7: C6 1.417, N8 1.307, H14 1.078
N8: C7 1.307, O9 1.395
O9: C5 1.344, N8 1.395
C10: C1 1.427, C4 1.361, H15 1.075

Aromatic bonds: C1:C2, C1:C10, C2:O3, O3:C4, C4:C10, C5:C6, C5:O9, C6:C7, C7:N8, N8:O9

SMILES: c1coc(-c2ccno2)c1